Computed isomers (isolated molecules, 298.15 K):

C6H9N5S2 (±0.2 kcal/mol)

isomer,ΔH relative to the lowest isomer listed (kcal/mol)
C(=N\C1SCCCS1)/c1nnn[nH]1,0.0
C(=N/C1SCCCS1)/c1nnn[nH]1,3.1

C8H8FNO2 (±0.5 kcal/mol)

isomer,ΔH relative to the lowest isomer listed (kcal/mol)
O=C(NCF)c1cccc(O)c1,8.0
NC(=O)COc1cccc(F)c1,15.5
CC(=O)Oc1cccnc1CF,19.2
O=C(NCO)c1cccc(F)c1,9.6
NCOC(=O)c1cccc(F)c1,10.9
C=Cc1ccn(C(=O)OC)c1F,38.9
O=C(Cc1ccc(F)cc1)NO,44.8
CCc1cc(C(=O)O)cc(F)n1,0.0
O/N=C(\F)COc1ccccc1,68.0
CC(=O)Nc1cccc(F)c1O,7.4
CN(C(=O)O)c1ccc(F)cc1,5.7
O=C(N[C@@H](O)F)c1ccccc1,0.8

C13H17N7O3S (±0.3 kcal/mol)

isomer,ΔH relative to the lowest isomer listed (kcal/mol)
NN[C@@H]1C[C@@]1(NO)Sc1cc(CO)cc(/N=N/c2cn[nH]c2O)c1,0.0
NN[C@@H]1C[C@]1(NO)Sc1cc(CO)cc(/N=N/c2cn[nH]c2O)c1,2.3

C18H30FNOSi (±0.3 kcal/mol)

isomer,ΔH relative to the lowest isomer listed (kcal/mol)
COc1ccc(N(C(C)C)[C@@H]2CCC[C@@H]2[Si](C)(C)C)cc1F,2.4
COc1ccc(N(C(C)C)[C@@H]2CCC[C@H]2[Si](C)(C)C)cc1F,0.0

C10H15N3O (±0.2 kcal/mol)

isomer,ΔH relative to the lowest isomer listed (kcal/mol)
N[C@H]1CC[C@@H](/C=N/c2ncco2)CC1,0.0
N[C@H]1CC[C@@H](/C=N\c2ncco2)CC1,2.1
N[C@H]1CC[C@H](/C=N\c2ncco2)CC1,1.6

C13H25BrN4O3S (±0.3 kcal/mol)

isomer,ΔH relative to the lowest isomer listed (kcal/mol)
CC(C)N1C[C@@]2(C)N[C@H](Br)O[C@@H]2S[C@@]1(N)C(C)(C)C[N+](=O)[O-],12.0
CC(C)N1C[C@@]2(C)N[C@@H](Br)O[C@H]2S[C@]1(N)C(C)(C)C[N+](=O)[O-],0.0
CC(C)N1C[C@@]2(C)N[C@@H](Br)O[C@H]2S[C@@]1(N)C(C)(C)C[N+](=O)[O-],3.3
CC(C)N1C[C@@]2(C)N[C@@H](Br)O[C@@H]2S[C@]1(N)C(C)(C)C[N+](=O)[O-],10.1

C9H17N5O (±0.2 kcal/mol)

isomer,ΔH relative to the lowest isomer listed (kcal/mol)
N[C@@]12CN[C@@H]1C[C@H]1CCN[C@@]1(/C=N/O)N2,0.0
N[C@@]12CN[C@@H]1C[C@H]1CCN[C@@]1(/C=N\O)N2,1.2
N[C@@]12CN[C@@H]1C[C@@H]1CCN[C@]1(/C=N/O)N2,1.4
N[C@@]12CN[C@@H]1C[C@@H]1CCN[C@@]1(/C=N\O)N2,8.0

C10H20N2 (±0.2 kcal/mol)

isomer,ΔH relative to the lowest isomer listed (kcal/mol)
C1CC[C@@H]2CCCNC[C@H]2NC1,0.0
C1CC[C@@H]2CCCNC[C@@H]2NC1,1.1